**Proton affinities (calculated, isolated molecules, 298.15 K, machine-learned potential, ±0.02 eV)**

N#Cc1ccc2ccc(S)nc2c1

| ion formed | atom | proton affinity (eV) |
| --- | --- | --- |
| N#Cc1ccc2ccc(S)[nH+]c2c1 | N | 9.376 |
| [NH+]#Cc1ccc2ccc(S)nc2c1 | N | 8.497 |
| N#Cc1ccc2ccc([SH2+])nc2c1 | S | 7.880 |

N#Cc1ccc2ccccc2n1

| ion formed | atom | proton affinity (eV) |
| --- | --- | --- |
| N#Cc1ccc2ccccc2[nH+]1 | N | 9.312 |
| [NH+]#Cc1ccc2ccccc2n1 | N | 8.433 |

N#Cc1ccc2cccnc2c1

| ion formed | atom | proton affinity (eV) |
| --- | --- | --- |
| N#Cc1ccc2ccc[nH+]c2c1 | N | 9.446 |
| [NH+]#Cc1ccc2cccnc2c1 | N | 8.486 |